## Geometry, calculated (isolated molecules, Å, at the energy minimum)

### NNc1c(F)nnnc1Oc1nnnc(C(=O)O)c1F, C7H4F2N8O3

24
NNc1c(F)nnnc1Oc1nnnc(C(=O)O)c1F C7H4F2N8O3
N 1.7383 -0.3921 -2.4480
O -1.8730 4.2043 1.6761
H -0.1546 -1.8510 1.7383
N -2.7331 1.2033 0.0430
F 0.3877 2.8006 0.7923
C -0.5201 1.9611 0.3596
N -1.0183 -0.0831 -0.7402
C -2.5100 3.3111 1.1987
O 1.1698 0.5748 -0.4694
C 1.7492 -1.7702 -0.4945
N 0.6950 -1.3167 1.6023
C 2.2382 -2.7286 -1.3865
F 2.5150 -3.9313 -0.8889
C 1.5328 -0.5682 -1.1540
O -3.8405 3.2550 1.2236
H -4.1118 2.4365 0.7737
C -0.1350 0.7917 -0.3012
N 1.6102 -2.0606 0.8330
H 1.7079 -3.0396 1.0527
C -1.8726 2.1307 0.5118
N -2.3175 0.1294 -0.5630
N 2.1827 -1.3681 -3.2028
N 2.4439 -2.5552 -2.6583
H 1.1159 -1.1337 2.5020

Rotational constants (GHz): 0.889, 0.176, 0.173

### NNc1c(N)cncc1NCC(=O)c1c(F)ccnc1CCO, C14H17FN6O2

40
NNc1c(N)cncc1NCC(=O)c1c(F)ccnc1CCO C14H17FN6O2
N -0.6704 -0.2831 2.9104
H -0.1677 -3.7927 1.6808
C 0.8190 -0.4193 -2.3412
H -0.9951 -0.4738 3.8478
H 0.5876 1.2587 3.3306
N 0.0673 2.8887 -0.9241
H 1.7102 3.8478 -0.1298
H 0.1340 -0.8741 2.7218
H -3.7036 -0.6554 -0.0335
H 2.5284 3.3399 2.0243
C -0.2218 1.6482 1.5771
F -2.2698 -2.5548 0.8067
H -3.4067 0.7826 -0.9914
O 3.2005 -0.9402 -2.6157
C -1.1491 1.3985 0.5472
C 0.4669 -1.3660 -1.2254
N -0.2995 1.0956 2.8664
C -0.9356 2.0438 -0.6755
C 0.7996 2.5676 1.3312
H 2.0155 -0.2922 -4.1089
H -1.6175 1.8772 -1.4986
N 1.4893 -2.0427 -0.6831
H 1.1411 0.5289 -1.9021
H 1.3104 3.3844 3.1129
H 1.6757 -1.9459 -3.5974
H -0.0628 -0.2159 -2.9437
C -2.0306 -0.7888 -1.3392
C 1.2571 -2.8854 0.3244
C -0.8496 -1.5111 -0.7453
H 3.0765 -1.4377 -1.7982
O -2.2743 -0.8522 -2.5218
C -2.9216 0.0143 -0.3899
H 2.1175 -3.4180 0.7073
N -2.2486 0.5720 0.7537
C 0.9055 3.1500 0.0725
N 1.7278 2.8333 2.3734
C -1.0351 -2.3804 0.3153
C 0.0036 -3.0980 0.8732
C 1.9339 -0.9426 -3.2404
H -2.1082 -0.0611 1.5284

Rotational constants (GHz): 0.309, 0.251, 0.213

### NNc1c(NCc2nnco2)cccc1S(N)(=O)=O, C9H12N6O3S

31
NNc1c(NCc2nnco2)cccc1S(N)(=O)=O C9H12N6O3S
H -3.1976 -2.4719 -0.0583
H 2.2298 -1.0612 1.0497
O -0.6987 3.3052 -3.5205
C 0.2976 -0.9457 0.5902
H 0.0913 4.9531 -4.5329
N 1.3520 4.0155 -3.1052
C -0.5945 -0.3098 -0.2923
H 0.8342 0.9491 -0.9196
S 0.9320 -2.8134 2.4977
O 0.2767 -3.9653 3.0185
H 2.3821 1.1941 1.7123
C 0.2852 4.1984 -3.7941
N 1.5381 0.6420 1.8362
N -0.1756 0.8773 -0.8675
H 0.7882 1.2784 1.5766
C -1.3645 -2.6664 1.0293
H -1.8722 1.7488 -1.7242
C -2.2243 -2.0445 0.1351
H -1.0218 0.6458 -2.8018
H -1.6420 -3.5674 1.5547
C -0.8798 1.3945 -2.0110
O 2.2523 -2.8934 1.9533
H 0.1185 -1.6869 4.2109
C -0.1140 2.5369 -2.5711
H -2.5430 -0.4051 -1.2025
C -1.8528 -0.8726 -0.5152
C -0.1127 -2.1006 1.2559
N 1.0853 2.9045 -2.2876
N 1.5809 -0.3462 0.7376
N 0.9868 -1.7086 3.6940
H 1.2625 -0.7849 3.3520

Rotational constants (GHz): 0.895, 0.159, 0.141

### NNc1c(Sc2ccccc2)cnc2ncccc12, C14H12N4S

31
NNc1c(Sc2ccccc2)cnc2ncccc12 C14H12N4S
C 0.6430 3.1262 -2.8308
H 2.7438 -0.0758 2.3558
C -0.7292 -1.4136 1.5307
H -2.8300 -2.1572 4.6216
H -2.3685 -2.1995 0.3626
N -1.4258 -0.7298 -1.2918
C 0.2942 2.9408 -1.4966
C 1.7572 -0.4626 2.1264
H 2.8694 0.5848 -3.1450
H -1.7904 -1.2712 -2.0636
H 0.5604 -1.1632 -1.4923
H -3.7403 -2.7209 2.3775
C 1.8075 1.0728 -1.3434
C 1.5806 2.2837 -3.4181
C -2.7618 -2.2718 2.4625
C 1.4119 -0.6403 0.7664
N 0.9667 -0.7067 3.1411
H 0.6068 1.7896 0.2905
H -0.4277 3.5955 -1.0289
C 0.1490 -1.1151 0.4484
N -1.0494 -1.4440 3.9418
C -2.0085 -1.9914 1.3564
C -0.2750 -1.1842 2.8552
C -2.2379 -1.9604 3.7357
S 2.6098 -0.2485 -0.4687
H -1.2186 0.2052 -1.6310
H 1.8575 2.4164 -4.4544
H 0.1887 3.9201 -3.4055
C 0.8762 1.9232 -0.7480
N -0.2151 -1.3556 -0.8720
C 2.1556 1.2536 -2.6827

Rotational constants (GHz): 0.756, 0.225, 0.203

### NNc1c[nH]c(Br)c1, C4H6BrN3

14
NNc1c[nH]c(Br)c1 C4H6BrN3
N -0.5387 0.1525 -1.6777
Br -1.2350 -0.9680 3.5357
H -2.1932 -0.9550 0.4335
C 0.8168 0.4216 0.3873
H 0.8136 1.3474 -2.4770
H 1.7186 0.9041 0.0607
H 1.2307 0.3248 2.4780
C -0.6203 -0.4402 1.8601
C -1.2200 -0.5435 0.6324
H 1.3981 -0.1359 -2.1068
C -0.2982 0.0093 -0.3048
N 0.5979 0.1410 1.7238
H -1.0691 -0.6179 -2.0510
N 0.5987 0.3597 -2.4942

Rotational constants (GHz): 6.449, 0.559, 0.517

### NNc1c[nH]c(NCC(F)(F)F)n1, C5H8F3N5

21
NNc1c[nH]c(NCC(F)(F)F)n1 C5H8F3N5
N -0.1606 -0.7086 -0.3208
C -1.8970 1.2263 0.6203
N 0.8279 -2.7181 -1.1535
H -2.0038 0.2751 1.1335
H -2.4380 1.1617 -0.3264
C 0.9595 -1.3993 -0.7366
H 3.0862 -0.7586 -1.0235
H 2.1590 1.4168 0.0028
H 2.4890 -3.3458 -2.0132
N -0.4904 1.5279 0.4717
F -2.3513 3.5145 0.9202
C 0.2741 0.4988 -0.0562
F -2.0814 2.3354 2.7018
H 0.0856 -3.1882 -0.6604
C 2.0681 -0.6033 -0.7239
N 1.5955 0.6449 -0.2988
N 2.0052 -3.5001 -1.1395
C -2.5489 2.2968 1.4556
H -0.3281 2.4128 0.0145
H 2.6170 -3.1878 -0.3890
F -3.8677 2.0988 1.5215

Rotational constants (GHz): 2.290, 0.302, 0.282